Relaxed molecules, calculated positions (Å). Atoms in the order of the SMILES, hydrogens last

Positions:
C1 2.984 0.921 2.799
C2 1.957 -0.081 3.261
O3 2.086 -0.732 4.279
N4 0.857 -0.190 2.449
C5 -0.239 -0.981 2.780
C6 -1.343 -1.108 2.029
C7 -1.577 -0.472 0.723
C8 -2.820 0.099 0.445
C9 -3.033 0.700 -0.787
C10 -2.036 0.743 -1.753
C11 -0.777 0.171 -1.500
N12 0.242 0.227 -2.443
C13 1.346 -0.699 -2.293
C14 -0.125 0.541 -3.808
C15 -0.578 -0.449 -0.256
H16 2.843 1.846 3.358
H17 2.909 1.142 1.736
H18 3.974 0.536 3.028
H19 0.794 0.395 1.633
H20 -0.135 -1.471 3.735
H21 -2.152 -1.689 2.448
H22 -3.603 0.074 1.190
H23 -3.995 1.141 -1.010
H24 -2.248 1.210 -2.701
H25 2.042 -0.544 -3.113
H26 1.884 -0.512 -1.366
H27 1.024 -1.747 -2.298
H28 -0.834 -0.180 -4.233
H29 0.775 0.547 -4.418
H30 -0.568 1.533 -3.868
H31 0.346 -0.967 -0.051

Bonds of each atom but hydrogen, with their lengths:
C1: C2 1.507, H16 1.090, H17 1.088, H18 1.087
C2: C1 1.507, O3 1.215, N4 1.372
O3: C2 1.215
N4: C2 1.372, C5 1.392, H19 1.006
C5: N4 1.392, C6 1.341, H20 1.078
C6: C5 1.341, C7 1.471, H21 1.081
C7: C6 1.471, C8 1.396, C15 1.399
C8: C7 1.396, C9 1.387, H22 1.081
C9: C8 1.387, C10 1.389, H23 1.082
C10: C9 1.389, C11 1.406, H24 1.078
C11: C10 1.406, N12 1.390, C15 1.404
N12: C11 1.390, C13 1.449, C14 1.448
C13: N12 1.449, H25 1.087, H26 1.088, H27 1.096
C14: N12 1.448, H28 1.097, H29 1.087, H30 1.088
C15: C7 1.399, C11 1.404, H31 1.079

Double bonds: C2=O3, C5=C6
Aromatic bonds: C7:C8, C7:C15, C8:C9, C9:C10, C10:C11, C11:C15

SMILES: CC(=O)N/C=C\c1cccc(N(C)C)c1


Positions:
N1 0.455 -2.979 2.641
C2 0.179 -2.021 1.666
C3 -1.114 -1.522 1.503
C4 -1.393 -0.611 0.492
C5 -0.400 -0.171 -0.378
C6 -0.693 0.834 -1.467
C7 -0.251 0.259 -2.800
O8 0.477 0.812 -3.585
C9 -0.117 2.201 -1.236
C10 0.379 2.611 -0.070
O11 0.895 3.846 0.184
C12 0.890 -0.678 -0.213
C13 1.179 -1.590 0.790
H14 1.417 -3.007 2.936
H15 -0.172 -2.967 3.428
H16 -1.902 -1.850 2.167
H17 -2.402 -0.231 0.384
H18 -1.786 0.904 -1.553
H19 -0.660 -0.745 -3.016
H20 -0.113 2.872 -2.088
H21 0.420 1.981 0.806
H22 0.846 4.370 -0.619
H23 1.683 -0.344 -0.871
H24 2.185 -1.974 0.898

Bonds of each atom but hydrogen, with their lengths:
N1: C2 1.394, H14 1.007, H15 1.006
C2: N1 1.394, C3 1.395, C13 1.398
C3: C2 1.395, C4 1.389, H16 1.081
C4: C3 1.389, C5 1.392, H17 1.084
C5: C4 1.392, C6 1.511, C12 1.396
C6: C5 1.511, C7 1.518, C9 1.501, H18 1.099
C7: C6 1.518, O8 1.205, H19 1.105
O8: C7 1.205
C9: C6 1.501, C10 1.332, H20 1.085
C10: C9 1.332, O11 1.362, H21 1.080
O11: C10 1.362, H22 0.960
C12: C5 1.396, C13 1.386, H23 1.083
C13: C2 1.398, C12 1.386, H24 1.082

Double bonds: C7=O8, C9=C10
Aromatic bonds: C2:C3, C2:C13, C3:C4, C4:C5, C5:C12, C12:C13

SMILES: Nc1ccc([C@H](C=O)/C=C/O)cc1


Positions:
C1 1.326 0.163 -1.172
C2 0.180 -0.453 -0.874
C3 0.011 -1.943 -0.898
C4 -1.017 0.336 -0.452
C5 -1.277 0.429 1.031
O6 -0.118 0.928 1.715
C7 0.700 0.007 2.262
C8 1.913 0.661 2.845
O9 0.474 -1.177 2.265
N10 -1.864 0.903 -1.216
C11 -1.719 0.801 -2.657
H12 1.408 1.240 -1.137
H13 2.202 -0.402 -1.461
H14 -0.778 -2.226 -1.596
H15 0.936 -2.431 -1.199
H16 -0.268 -2.309 0.090
H17 -1.540 -0.545 1.442
H18 -2.074 1.146 1.202
H19 1.627 1.515 3.453
H20 2.467 -0.062 3.433
H21 2.537 1.025 2.030
H22 -0.874 0.194 -2.988
H23 -1.610 1.807 -3.059
H24 -2.644 0.393 -3.062

Bonds of each atom but hydrogen, with their lengths:
C1: C2 1.335, H12 1.081, H13 1.082
C2: C1 1.335, C3 1.500, C4 1.494
C3: C2 1.500, H14 1.091, H15 1.088, H16 1.090
C4: C2 1.494, C5 1.508, N10 1.274
C5: C4 1.508, O6 1.435, H17 1.089, H18 1.086
O6: C5 1.435, C7 1.348
C7: O6 1.348, C8 1.496, O9 1.205
C8: C7 1.496, H19 1.087, H20 1.084, H21 1.089
O9: C7 1.205
N10: C4 1.274, C11 1.452
C11: N10 1.452, H22 1.092, H23 1.089, H24 1.089

Double bonds: C1=C2, C4=N10, C7=O9

SMILES: C=C(C)/C(COC(C)=O)=N\C